# Geometry (computed, gas phase, Å, at the energy minimum)

## C=CC[C@H]1CC[C@@H]1[S@@](C)=O, C8H14OS

Rotational constants (GHz): 2.254, 0.614, 0.514

24
C=CC[C@H]1CC[C@@H]1[S@@](C)=O
C 0.3266 0.6435 1.4607
C 2.4448 -2.5456 1.6018
O -1.7429 -0.5411 -2.4679
C -0.4797 0.7212 -0.5269
H 2.6432 -3.2418 2.4036
H 0.4490 -2.0035 -0.8776
H 1.7814 -0.9642 -0.3774
C -0.1240 -0.4282 0.4406
H 3.2760 -1.9565 1.2366
C -0.4923 1.6915 0.6718
H 0.0726 0.4873 2.5056
H 1.3978 0.8273 1.3774
H 0.4185 -3.0306 1.4593
C 0.8771 -1.4683 -0.0264
H -2.8199 2.1370 -2.9357
H -1.4989 1.7994 1.0772
S -2.0017 0.5014 -1.4439
H -0.0583 2.6762 0.5194
C -1.9507 2.0878 -2.2854
C 1.2291 -2.4226 1.0705
H 0.3201 0.9156 -1.2451
H -1.0423 -0.9119 0.7856
H -1.9887 2.8889 -1.5484
H -1.0369 2.1372 -2.8752

## C=CC[C@H](C)CC=O, C7H12O

Rotational constants (GHz): 3.358, 1.165, 0.943

20
C=CC[C@H](C)CC=O
C 1.0923 2.8260 0.2793
O 1.1017 -2.6383 1.0347
H -0.6960 -3.4354 1.4220
H -0.5208 0.9467 1.1418
C -0.8993 -1.6347 0.1533
H -1.8363 0.6625 -1.0178
H 1.8251 3.5379 -0.0719
H -0.3651 1.1085 -1.8764
H 2.2542 1.1528 -0.1807
C -0.9209 0.2682 -1.4646
H 0.8389 -0.1267 1.4804
H 0.7952 -0.8903 -0.8963
H -1.2043 -0.3906 -2.2854
H -1.7073 -1.2726 0.7991
C -0.0976 -0.4757 -0.4212
C 0.3579 0.4668 0.7003
H 0.1680 3.2203 0.6817
C 1.3160 1.5139 0.2292
H -1.4003 -2.1984 -0.6422
C -0.1015 -2.6410 0.9344

## O=C[C@H]1CC[C@H](Br)[C@H](F)C1, C7H10BrFO

Rotational constants (GHz): 2.561, 0.435, 0.405

20
O=C[C@H]1CC[C@H](Br)[C@H](F)C1
H -0.4764 -1.8370 0.1255
H 1.1924 -1.9120 0.6529
C 0.7814 -0.3482 -0.7833
O 0.9253 -2.3488 -2.1088
C -0.3196 0.6692 -1.1076
F 1.1837 0.3153 1.9920
C 0.0427 -0.3829 1.6083
Br -1.5241 1.6613 2.8388
H -0.2492 -1.0035 2.4545
C -0.6613 1.5146 0.1184
H 1.6916 0.2096 -0.5378
C 1.0835 -1.1560 -2.0155
C -1.0527 0.6082 1.2708
H -1.4796 2.1974 -0.1033
H -1.9561 0.0485 1.0330
H -0.0101 1.3174 -1.9289
H -1.2117 0.1306 -1.4413
C 0.3872 -1.2257 0.3949
H 1.4534 -0.5716 -2.8786
H 0.1997 2.1137 0.4159

## O=C[C@H]1CC[C@H](Br)[C@@H](F)C1, C7H10BrFO

Rotational constants (GHz): 1.948, 0.573, 0.529

20
O=C[C@H]1CC[C@H](Br)[C@@H](F)C1
C -0.1398 0.4627 1.4693
H 1.7748 -0.3868 1.1018
H 1.5058 0.3831 -1.4471
H -1.4728 0.8278 -0.9641
C 0.7319 -0.6949 1.0342
F -1.4614 0.0023 1.5384
C -0.1548 1.6199 0.4838
H -0.3493 2.0146 -1.6129
Br 1.5736 2.5316 0.6095
H 0.1739 -0.3129 -2.3674
C 0.4768 0.0267 -1.3787
H -0.8732 2.3641 0.8142
H 0.5870 -1.5164 1.7380
H 1.1711 -1.8884 -0.6738
C 0.4197 -1.1393 -0.3975
O -1.7026 -1.7625 -1.3535
H 0.1270 0.8104 2.4660
H -1.0602 -2.6179 0.3454
C -0.8927 -1.8899 -0.4693
C -0.4349 1.1658 -0.9365

## O=C[C@H]1CC[C@@H](Br)[C@H](F)C1, C7H10BrFO

Rotational constants (GHz): 1.363, 0.603, 0.526

20
O=C[C@H]1CC[C@@H](Br)[C@H](F)C1
H 0.8046 -0.8413 2.0204
O 1.7277 2.6623 0.8307
H -0.5423 1.7570 -0.3787
H -1.8663 -1.7405 -1.2177
C -0.6313 -0.0228 -1.5492
Br -2.9560 0.0627 0.0531
C 0.1703 -0.3953 1.2527
C 1.7886 1.4751 1.0377
H 1.7606 -0.2386 -0.1690
H 2.4358 1.0804 1.8437
H -1.2101 -2.0657 1.1838
F 0.2722 -0.8553 -2.2233
C -0.5806 -1.4907 0.5063
H 0.7647 1.5881 -1.5334
H -1.2829 0.4127 -2.3046
C -1.4238 -0.9411 -0.6309
C 0.1543 1.0412 -0.8166
C 1.0165 0.4317 0.2778
H -0.5414 0.2612 1.7588
H 0.1393 -2.1811 0.0583

## CC(C)CS[C@H]1CCCC[C@H]1C(=O)N[C@H]1CO[C@H](NO)[C@H]1[N+](=O)[O-], C15H27N3O5S

Rotational constants (GHz): 0.270, 0.135, 0.108

51
CC(C)CS[C@H]1CCCC[C@H]1C(=O)N[C@H]1CO[C@H](NO)[C@H]1[N+](=O)[O-]
H 1.8865 5.9219 1.3314
H -0.9688 -0.0685 -1.4384
C 2.0549 2.5533 0.6261
H 2.7703 2.6772 -0.1889
H 1.8104 -2.8730 -2.3367
C 3.0872 -2.7840 -0.5935
O -4.2541 -0.2060 0.5380
C 2.3721 4.9619 1.1596
C 1.3381 3.8723 0.8997
O -4.4282 -2.8691 1.2530
C -2.2628 -1.1950 -0.2207
H 3.8413 -3.4599 -0.9996
N -5.3503 -2.2963 0.3115
H -2.6888 0.9303 -0.1968
S 0.8778 1.2636 0.1468
H 4.2302 -2.2316 1.1536
H -2.0505 -1.9519 0.5297
H 3.1855 0.0043 1.4551
O -3.3897 0.0622 -2.5424
C 0.3732 3.7577 2.0732
H 2.3882 -3.3794 -0.0091
H -5.3961 -0.8024 -1.0626
H 2.9631 4.7231 2.0457
C -4.6710 -1.2195 -0.3607
H 4.5223 -1.2125 -0.2457
N -3.3350 -1.1589 -2.4490
C 2.7113 -0.7380 0.8115
C 2.0430 -0.0377 -0.3657
O -3.1839 -1.9289 -3.3802
C 0.1016 -1.6288 -0.6615
C -3.4200 -1.7340 -1.0754
C 3.7423 -1.7452 0.3084
H 3.0551 5.0725 0.3175
H -0.1208 4.7111 2.2580
N -1.0465 -0.9383 -0.9358
H -6.0665 -1.8747 0.8958
H 1.0220 -0.4836 -2.1922
H 3.0624 -1.6440 -2.4145
H 0.9133 3.4763 2.9796
C 1.3453 -1.0385 -1.3080
C 2.3387 -2.1221 -1.7479
H 0.7708 4.1356 0.0026
H -2.4618 0.2241 1.4217
H -4.5114 -3.8098 1.0800
O 0.1083 -2.6192 0.0476
H -3.4101 -2.8087 -1.2022
H 1.9481 -1.2469 1.4037
H -0.3944 3.0060 1.8950
H 2.5991 2.2389 1.5192
H 2.8116 0.4634 -0.9628
C -2.8634 0.0504 0.4262